Calculated bond dissociation enthalpies (isolated molecules, 298.15 K, machine-learned potential, ±1.8 kJ/mol)

**CCOCN(C)C**

bond	radicals formed	bond dissociation enthalpy (kJ/mol)
C-C	[CH3] (methyl radical) + [CH2]OCN(C)C	363
C-O	[CH2]C (ethyl radical) + CN(C)C[O]	356
C-O	CC[O] + [CH2]N(C)C	340
C-N	[CH2]OCC + C[N]C	335
C-N	CCOC[N]C + [CH3] (methyl radical)	334
C-H	[CH2]COCN(C)C + [H] (hydrogen atom)	429
C-H	C[CH]OCN(C)C + [H] (hydrogen atom)	396
C-H	CCO[CH]N(C)C + [H] (hydrogen atom)	395
C-H	[CH2]N(C)COCC + [H] (hydrogen atom)	393

**CCOCOC**

bond	radicals formed	bond dissociation enthalpy (kJ/mol)
C-C	[CH3] (methyl radical) + [CH2]OCOC	368
C-O	[CH2]C (ethyl radical) + COC[O]	356
C-O	CC[O] + [CH2]OC	371
C-O	[CH2]OCC + C[O] (methoxy radical)	371
C-O	CCOC[O] + [CH3] (methyl radical)	348
C-H	[CH2]COCOC + [H] (hydrogen atom)	429
C-H	C[CH]OCOC + [H] (hydrogen atom)	400
C-H	CCO[CH]OC + [H] (hydrogen atom)	406
C-H	[CH2]OCOCC + [H] (hydrogen atom)	405

**CCOCOC(F)(F)F**

bond	radicals formed	bond dissociation enthalpy (kJ/mol)
C-C	[CH3] (methyl radical) + [CH2]OCOC(F)(F)F	375
C-O	[CH2]C (ethyl radical) + [O]COC(F)(F)F	362
C-O	CC[O] + [CH2]OC(F)(F)F	380
C-O	[CH2]OCC + [O]C(F)(F)F	417
C-O	CCOC[O] + F[C](F)F	428
C-F	CCOCO[C](F)F + [F] (fluorine atom)	534
C-H	[CH2]COCOC(F)(F)F + [H] (hydrogen atom)	430
C-H	C[CH]OCOC(F)(F)F + [H] (hydrogen atom)	404
C-H	CCO[CH]OC(F)(F)F + [H] (hydrogen atom)	413